Bond lengths and angles (calculated, isolated molecules, atoms numbered as in the SMILES, hydrogens last)

O=C(O)O/N=C\c1snc(Cl)c1O

bond: length (Å)
O1=C2: 1.185
C2-O3: 1.320
C2-O4: 1.390
O4-N5: 1.403
N5=C6: 1.281
C6-C7: 1.442
C7:S8: 1.722
S8:N9: 1.640
N9:C10: 1.305
C10-Cl11: 1.717
C10:C12: 1.416
C12-O13: 1.345
C12:C7: 1.378
O3-H14: 0.973
C6-H15: 1.082
O13-H16: 0.964

angle: value (degrees)
O1-C2-O3: 126.6
O1-C2-O4: 118.6
O3-C2-O4: 114.8
C2-O4-N5: 113.2
O4-N5-C6: 110.4
N5-C6-C7: 128.0
C6-C7-S8: 128.7
C6-C7-C12: 123.3
S8-C7-C12: 108.1
C7-S8-N9: 95.2
S8-N9-C10: 109.7
N9-C10-Cl11: 122.2
N9-C10-C12: 117.0
Cl11-C10-C12: 120.7

C=CCO/C=C/C(C)=O

bond: length (Å)
C1=C2: 1.330
C2-C3: 1.489
C3-O4: 1.430
O4-C5: 1.340
C5=C6: 1.343
C6-C7: 1.469
C7-C8: 1.511
C7=O9: 1.218
C1-H10: 1.080
C1-H11: 1.082
C2-H12: 1.083
C3-H13: 1.094
C3-H14: 1.092
C5-H15: 1.081
C6-H16: 1.079
C8-H17: 1.085
C8-H18: 1.090
C8-H19: 1.090

angle: value (degrees)
C1-C2-C3: 123.0
C2-C3-O4: 107.8
C3-O4-C5: 116.3
O4-C5-C6: 127.6
C5-C6-C7: 122.4
C6-C7-C8: 119.6
C6-C7-O9: 119.8
C8-C7-O9: 120.6